**Proton affinities (computed, isolated molecules, 298.15 K, ±2 kJ/mol)**

**CSc1cccc(C(=O)CC(F)(F)F)c1**

ion formed: atom; proton affinity (kJ/mol)
CSc1cccc(C(=[OH+])CC(F)(F)F)c1: O; 836.8
C[SH+]c1cccc(C(=O)CC(F)(F)F)c1: S; 820.9

**CSc1cccc(C(=O)CC(N)=O)c1**

CSc1cccc(C(=O)CC(N)=[OH+])c1: O; 915.8
C[SH+]c1cccc(C(=O)CC(N)=O)c1: S; 847.9

**CSc1cccc(C(=O)CCN)c1**

CSc1cccc(C(=O)CC[NH3+])c1: N; 955.8
C[SH+]c1cccc(C(=O)CCN)c1: S; 834.7

**CSc1cccc(C(=O)CF)c1**

CSc1cccc(C(=[OH+])CF)c1: O; 857.5
C[SH+]c1cccc(C(=O)CF)c1: S; 827.8

**CSc1cccc(C(=O)CO)c1**

CSc1cccc(C(=[OH+])CO)c1: O; 870.2
C[SH+]c1cccc(C(=O)CO)c1: S; 818.2

**CSc1cccc(C(=O)CS(C)(=O)=O)c1**

CSc1cccc(C(=[OH+])CS(C)(=O)=O)c1: O; 862.2
C[SH+]c1cccc(C(=O)CS(C)(=O)=O)c1: S; 839.4